Tautomeric equilibria, computed (isolated molecules, 298.15 K, machine-learned potential, ±0.03 eV)

tautomer A	tautomer B	ΔH (A to B) (eV)	ΔG (A to B) (eV)
CC(=O)OCC(=O)Nc1cccc(C(N)=O)c1	CC(=O)OC=C(O)Nc1cccc(C(=N)O)c1	1.618	1.607
CC(=O)OCC(=O)Nc1cccc(C(N)=O)c1	CC(=O)OCC(O)=Nc1cccc(C(=N)O)c1	1.063	1.080
CC(=O)OCC(=O)Nc1cccc(C(N)=O)c1	C=C(O)OCC(=O)Nc1cccc(C(=N)O)c1	1.621	1.658
CC(=O)OCC(=O)Nc1cccc(C(N)=O)c1	CC(=O)OCC(O)=Nc1cccc(C(N)=O)c1	0.551	0.551
O=C(Cc1ccccc1)OCCO	OCCOC(O)=Cc1ccccc1	1.045	1.038
CC(=O)OC(CO)CO	C=C(O)OC(CO)CO	1.087	1.163